# Effects of one substituent, computed (gas phase, 298.15 K, machine-learned potential, ±0.5 kcal/mol)

## Bond dissociation enthalpy

| substituent | molecule | product | bond dissociation enthalpy (kcal/mol) |
| --- | --- | --- | --- |
| amino | NC(=O)CC(=O)Cl | N[C]=O + [CH2]C(=O)Cl | 81.6 |
| methoxy | COC(=O)CC(=O)Cl | CO[C]=O + [CH2]C(=O)Cl | 85.8 |
| 2-thienyl | O=C(Cl)CC(=O)c1cccs1 | [CH2]C(=O)Cl + O=[C]c1cccs1 | 77.0 |
| hydroxy | O=C(O)CC(=O)Cl | O=[C]O + [CH2]C(=O)Cl | 84.1 |
| H | O=CCC(=O)Cl | [CH]=O + [CH2]C(=O)Cl | 75.7 |

## Hydrolysis of the C(=O)-N bond with O

| substituent | molecule | product | reaction enthalpy (kcal/mol) |
| --- | --- | --- | --- |
| fluoro | COC(N)C(=O)NCF | COC(N)C(=O)O + NCF | 4.6 |
| acetoxy | COC(N)C(=O)NCOC(C)=O | CC(=O)OCN + COC(N)C(=O)O | 7.8 |
| nitro | COC(N)C(=O)NC[N+](=O)[O-] | COC(N)C(=O)O + NC[N+](=O)[O-] | 7.8 |
| methyl | CCNC(=O)C(N)OC | CCN + COC(N)C(=O)O | 10.3 |
| ethynyl | C#CCNC(=O)C(N)OC | C#CCN + COC(N)C(=O)O | 8.1 |

## Hydrolysis of the C(=O)-O bond with O

| substituent | molecule | product | reaction enthalpy (kcal/mol) |
| --- | --- | --- | --- |
| H | COC(=O)C(N)Br | CO + NC(Br)C(=O)O | 5.7 |
| cyclopropyl | NC(Br)C(=O)OCC1CC1 | NC(Br)C(=O)O + OCC1CC1 | 5.5 |
| fluoro | NC(Br)C(=O)OCF | NC(Br)C(=O)O + OCF | -0.2 |
| nitro | NC(Br)C(=O)OC[N+](=O)[O-] | NC(Br)C(=O)O + O=[N+]([O-])CO | -0.6 |
| ethynyl | C#CCOC(=O)C(N)Br | C#CCO + NC(Br)C(=O)O | 3.5 |